**Geometry (calculated, gas phase, Å, at the energy minimum)**

**CS(=O)(=O)C/N=C\c1ccc(Cl)cc1, C9H10ClNO2S**

24
C9H10ClNO2S
C 0.1780 2.0652 -3.3724
S -0.4183 2.0757 -1.7147
O -0.4850 3.4287 -1.2472
O -1.5839 1.2389 -1.6541
C 0.8899 1.2718 -0.7941
N 1.1731 -0.0291 -1.3437
C 0.8786 -1.0832 -0.6864
C 0.2382 -1.2324 0.6407
C 0.8263 -2.1170 1.5484
C 0.2812 -2.3113 2.8088
C -0.8827 -1.6327 3.1490
Cl -1.5770 -1.8760 4.7131
C -1.5052 -0.7766 2.2508
C -0.9429 -0.5764 0.9956
H -0.6232 2.4834 -3.9771
H 0.3888 1.0388 -3.6563
H 1.0669 2.6867 -3.4315
H 0.5518 1.3055 0.2450
H 1.7650 1.9099 -0.9125
H 1.1809 -2.0174 -1.1565
H 1.7250 -2.6516 1.2693
H 0.7403 -2.9836 3.5179
H -2.4226 -0.2794 2.5279
H -1.4430 0.0621 0.2803

Rotational constants (GHz): 1.342, 0.238, 0.213

**C/N=C(\Cl)Cc1ccc([N+](=O)[O-])cc1, C9H9ClN2O2**

23
C9H9ClN2O2
C 3.3087 2.2139 -1.1748
N 2.6927 1.5141 -0.0625
C 2.2356 0.3581 -0.2067
Cl 2.2808 -0.5262 -1.7440
C 1.5654 -0.4138 0.8913
C 0.0824 -0.5431 0.6495
C -0.7227 0.5969 0.6840
C -2.0876 0.5070 0.4597
C -2.6321 -0.7416 0.1985
N -4.0775 -0.8490 -0.0357
O -4.5338 -1.9601 -0.2600
O -4.7359 0.1795 0.0083
C -1.8620 -1.8910 0.1527
C -0.4961 -1.7802 0.3796
H 2.6436 2.2412 -2.0380
H 3.5435 3.2266 -0.8649
H 4.2282 1.7104 -1.4739
H 2.0191 -1.4012 0.9618
H 1.7539 0.1292 1.8158
H -0.2731 1.5599 0.8867
H -2.7279 1.3742 0.4856
H -2.3296 -2.8398 -0.0563
H 0.1244 -2.6648 0.3433

Rotational constants (GHz): 1.471, 0.271, 0.257

**Br[C@]12CC[C@@H]1CCCN2, C7H12BrN**

21
C7H12BrN
Br -0.5948 2.1890 -0.9496
C -0.6056 0.1112 -0.7237
C -2.1005 -0.2230 -0.6354
C -1.9930 0.0842 0.8953
C -0.4833 -0.2185 0.7493
C 0.7837 0.3049 1.3765
C 1.8999 -0.2931 0.4960
C 1.7239 -0.0561 -1.0113
N 0.3924 -0.4536 -1.5083
H -2.7875 0.3599 -1.2393
H -2.2441 -1.2899 -0.8090
H -2.2032 1.1288 1.1055
H -2.5562 -0.5577 1.5664
H -0.4121 -1.3126 0.7453
H 0.8049 1.3942 1.3532
H 0.9111 -0.0192 2.4097
H 2.8707 0.1155 0.7780
H 1.9391 -1.3696 0.6779
H 1.8950 1.0032 -1.2278
H 2.4670 -0.6386 -1.5533
H 0.2927 -0.2590 -2.4953

Rotational constants (GHz): 1.534, 1.106, 0.895

**COc1nc(C)no1, C4H6N2O2**

14
C4H6N2O2
C 0.1755 1.9325 1.8745
O 1.0972 1.6974 0.7993
C 0.7763 0.6858 0.0301
N -0.2418 -0.1126 0.1121
C -0.0122 -0.9383 -0.9691
C -0.9158 -2.0532 -1.3403
N 1.0613 -0.6663 -1.6544
O 1.6106 0.4505 -0.9728
H 0.1568 1.0744 2.5409
H -0.8207 2.1079 1.4785
H 0.5512 2.8107 2.3845
H -1.9144 -1.6686 -1.5366
H -0.5386 -2.5550 -2.2263
H -0.9854 -2.7653 -0.5206

Rotational constants (GHz): 5.199, 1.516, 1.191

**C=CC/C=C/C=C/CC, C9H14**

23
C9H14
C 0.2255 -1.0543 -4.8376
C 0.6030 -1.1969 -3.5684
C 1.0377 -0.0654 -2.6821
C 0.1141 0.1080 -1.5137
C 0.4744 -0.0495 -0.2332
C -0.4337 0.1064 0.8890
C -0.0728 -0.0421 2.1705
C -0.9902 0.1336 3.3372
C -0.5503 1.2776 4.2485
H 0.2273 -0.0828 -5.3149
H -0.0912 -1.8997 -5.4307
H 0.5848 -2.1805 -3.1118
H 2.0477 -0.2523 -2.3103
H 1.0700 0.8519 -3.2747
H -0.9173 0.3571 -1.7447
H 1.5039 -0.3057 -0.0005
H -1.4641 0.3575 0.6551
H 0.9619 -0.2883 2.3952
H -1.0200 -0.7919 3.9180
H -2.0037 0.3128 2.9752
H -1.2130 1.3712 5.1077
H 0.4610 1.1108 4.6193
H -0.5549 2.2224 3.7068

Rotational constants (GHz): 8.707, 0.411, 0.407

**C=CC/C=C\C=C\CC, C9H14**

23
C9H14
C 4.6001 0.5461 0.5402
C 3.3322 0.5353 0.1329
C 2.2290 -0.2203 0.8167
C 1.2045 0.7176 1.3868
C -0.0675 0.8613 0.9825
C -0.7283 0.1313 -0.0864
C -2.0158 0.3207 -0.4082
C -2.7449 -0.4165 -1.4839
C -3.9022 -1.2436 -0.9273
H 4.9141 -0.0219 1.4063
H 5.3541 1.1202 0.0218
H 3.0431 1.1221 -0.7323
H 2.6591 -0.8209 1.6211
H 1.7646 -0.9099 0.1120
H 1.5561 1.3527 2.1918
H -0.6812 1.5945 1.4947
H -0.1541 -0.5940 -0.6518
H -2.5916 1.0453 0.1621
H -2.0470 -1.0625 -2.0187
H -3.1373 0.2987 -2.2113
H -3.5363 -1.9903 -0.2239
H -4.6140 -0.6089 -0.3997
H -4.4367 -1.7570 -1.7254

Rotational constants (GHz): 5.151, 0.485, 0.467